Calculated conformers (isolated molecules, atoms numbered as in the SMILES, hydrogens last, from a machine-learned potential, ±0.004 eV)

**FC(F)(F)Oc1nc(Oc2cnsc2)n[nH]1**

conformer,shape,relative energy (eV)
1,F1-C2-O5-C6 177°; C2-O5-C6-N7 8°; N7-C8-O9-C10 -177°; C8-O9-C10-C11 178°,0.000
2,F1-C2-O5-C6 -59°; C2-O5-C6-N7 -6°; N7-C8-O9-C10 -13°; C8-O9-C10-C11 -178°,0.036
3,F1-C2-O5-C6 -53°; C2-O5-C6-N7 127°; N7-C8-O9-C10 178°; C8-O9-C10-C11 -179°,0.062
4,F1-C2-O5-C6 65°; C2-O5-C6-N7 -9°; N7-C8-O9-C10 5°; C8-O9-C10-C11 52°,0.071
5,F1-C2-O5-C6 175°; C2-O5-C6-N7 -109°; N7-C8-O9-C10 -2°; C8-O9-C10-C11 178°,0.092

**C=CCN(CO)C(=O)O**

conformer,shape,relative energy (eV)
1,C1-C2-C3-N4 6°; C2-C3-N4-C5 82°; C3-N4-C5-O6 95°; N4-C5-O6-H17 70°; C3-N4-C7-O8 -167°,0.000
2,C1-C2-C3-N4 -119°; C2-C3-N4-C5 75°; C3-N4-C5-O6 93°; N4-C5-O6-H17 70°; C3-N4-C7-O8 -165°,0.002
3,C1-C2-C3-N4 124°; C2-C3-N4-C5 80°; C3-N4-C5-O6 -89°; N4-C5-O6-H17 -71°; C3-N4-C7-O8 162°,0.017
4,C1-C2-C3-N4 -120°; C2-C3-N4-C5 74°; C3-N4-C5-O6 87°; N4-C5-O6-H17 73°; C3-N4-C7-O8 12°,0.026
5,C1-C2-C3-N4 -6°; C2-C3-N4-C5 -82°; C3-N4-C5-O6 -87°; N4-C5-O6-H17 -72°; C3-N4-C7-O8 -10°,0.036

**O=C(O)CSCc1ccc(C(F)(F)F)cc1**

conformer,shape,relative energy (eV)
1,O1-C2-O3-H17 2°; O1-C2-C4-S5 -83°; C2-C4-S5-C6 71°; C4-S5-C6-C7 61°; S5-C6-C7-C8 -109°,0.000
2,O1-C2-O3-H17 -2°; O1-C2-C4-S5 84°; C2-C4-S5-C6 -70°; C4-S5-C6-C7 -61°; S5-C6-C7-C8 110°,0.001
3,O1-C2-O3-H17 -1°; O1-C2-C4-S5 -23°; C2-C4-S5-C6 66°; C4-S5-C6-C7 50°; S5-C6-C7-C8 68°,0.045
4,O1-C2-O3-H17 -174°; O1-C2-C4-S5 147°; C2-C4-S5-C6 -64°; C4-S5-C6-C7 -61°; S5-C6-C7-C8 104°,0.104
5,O1-C2-O3-H17 2°; O1-C2-C4-S5 -119°; C2-C4-S5-C6 59°; C4-S5-C6-C7 -80°; S5-C6-C7-C8 121°,0.109

**CC(=O)c1cscc1C(N)=O**

conformer,shape,relative energy (eV)
1,C1-C2-C4-C5 2°; C7-C8-C9-N10 178°; C8-C9-N10-H17 1°; hydrogen bond N10-H···O3 1.76 Å,0.000
2,C1-C2-C4-C5 -153°; C7-C8-C9-N10 43°; C8-C9-N10-H17 19°,0.172
3,C1-C2-C4-C5 -30°; C7-C8-C9-N10 -59°; C8-C9-N10-H17 -172°,0.209
4,C1-C2-C4-C5 -141°; C7-C8-C9-N10 -134°; C8-C9-N10-H17 19°,0.240

**OCNc1ccccc1**

conformer,shape,relative energy (eV)
1,H10-O1-C2-N3 -61°; O1-C2-N3-C4 65°; C2-N3-C4-C5 -159°,0.000
2,H10-O1-C2-N3 47°; O1-C2-N3-C4 82°; C2-N3-C4-C5 159°,0.015
3,H10-O1-C2-N3 -177°; O1-C2-N3-C4 68°; C2-N3-C4-C5 11°,0.092
4,H10-O1-C2-N3 -59°; O1-C2-N3-C4 179°; C2-N3-C4-C5 -19°,0.100

**CC(=O)C[C@@]1(C(=O)Nc2ccccc2C(C)(C)C)C[C@@H]1S**

conformer,shape,relative energy (eV)
1,C1-C2-C4-C5 -50°; C2-C4-C5-C6 -54°; C4-C5-C6-O7 162°; C5-C6-N8-C9 -174°; C6-N8-C9-C10 -41°,0.000
2,C1-C2-C4-C5 163°; C2-C4-C5-C6 84°; C4-C5-C6-O7 142°; C5-C6-N8-C9 178°; C6-N8-C9-C10 -46°; hydrogen bond N8-H···O3 2.01 Å,0.001
3,C1-C2-C4-C5 176°; C2-C4-C5-C6 79°; C4-C5-C6-O7 134°; C5-C6-N8-C9 -172°; C6-N8-C9-C10 71°; hydrogen bond N8-H···O3 1.94 Å,0.012
4,C1-C2-C4-C5 -65°; C2-C4-C5-C6 86°; C4-C5-C6-O7 18°; C5-C6-N8-C9 178°; C6-N8-C9-C10 -59°,0.068
5,C1-C2-C4-C5 98°; C2-C4-C5-C6 -162°; C4-C5-C6-O7 114°; C5-C6-N8-C9 -179°; C6-N8-C9-C10 0°,0.168